# Computed reaction thermochemistry (isolated molecules, 298.15 K, ±1 kcal/mol)

{"reaction": "CC(=O)CN(C)c1c(O)ccc2c1NC(C)C2 + NO → CC(CN(C)c1c(O)ccc2c1NC(C)C2)=NO + O", "type": "oxime formation", "heat_of_reaction_kcal_per_mol": -10.7}
{"reaction": "CC(=O)CN(C)c1c(O)ccc2c1NC(C)C2 + O[N+](=O)[O-] → CC(=O)CN(C)c1c(O)c([N+](=O)[O-])cc2c1NC(C)C2 + O", "type": "nitration of the aromatic ring with nitric acid", "heat_of_reaction_kcal_per_mol": -35.4}